**Isomers, computed (gas phase, 298.15 K)**

C9H10F2N2 (±1 kJ/mol):

isomer: ΔH relative to the lowest isomer listed (kJ/mol)
Nc1ccc([C@H]2N[C@H]2C(F)F)cc1: 0
Nc1ccc([C@H]2N[C@@H]2C(F)F)cc1: 2

C9H14O (±0.8 kJ/mol):

CC#CCO/C=C/C(C)C: 0
CC#CCO/C=C\C(C)C: 4

C11H13NO4S (±1.1 kJ/mol):

CS(=O)(=O)[C@H](O)[C@H](O)Cc1ccc(C#N)cc1: 3
CS(=O)(=O)[C@H](O)[C@@H](O)Cc1ccc(C#N)cc1: 0

C8H8O3 (±0.9 kJ/mol):

C#CC[C@H](C=O)/C=C/C(=O)O: 1
C#CC[C@H](C=O)/C=C\C(=O)O: 0

C9H19N (±0.8 kJ/mol):

CC(C)[C@@H]1CC[C@@H](N)CC1: 0
CC(C)[C@@H]1CC[C@H](N)CC1: 4

C14H18O (±1 kJ/mol):

COc1ccc([C@H]2CC[C@H]2C2CC2)cc1: 7
COc1ccc([C@H]2CC[C@@H]2C2CC2)cc1: 0

C8H4F3NO4 (±3 kJ/mol):

O=Cc1cc([N+](=O)[O-])ccc1OC(F)(F)F: 45
O=C(OC(F)(F)F)c1ccccc1[N+](=O)[O-]: 0

C12H11NO2 (±3 kJ/mol):

N#C[C@H](O)/C=C\C(=O)Cc1ccccc1: 0
C#C[C@H](O)/C=C\C(=O)c1ccc(N)cc1: 121